## Bond dissociation enthalpy by substituent (calculated, gas phase, 298.15 K, ±2 kJ/mol)

{"substituent": "dimethylamino", "molecule": "CC(=O)NCC(=O)CN(C)C", "product": "CC(=O)NCC(=O)[CH]N(C)C + [H]", "bond_dissociation_enthalpy_kj_per_mol": 323.3}
{"substituent": "bromo", "molecule": "CC(=O)NCC(=O)CBr", "product": "CC(=O)NCC(=O)[CH]Br + [H]", "bond_dissociation_enthalpy_kj_per_mol": 380.3}
{"substituent": "hydroxymethyl", "molecule": "CC(=O)NCC(=O)CCO", "product": "CC(=O)NCC(=O)[CH]CO + [H]", "bond_dissociation_enthalpy_kj_per_mol": 392.2}
{"substituent": "benzyl", "molecule": "CC(=O)NCC(=O)CCc1ccccc1", "product": "CC(=O)NCC(=O)[CH]Cc1ccccc1 + [H]", "bond_dissociation_enthalpy_kj_per_mol": 390.9}
{"substituent": "phenyl", "molecule": "CC(=O)NCC(=O)Cc1ccccc1", "product": "CC(=O)NCC(=O)[CH]c1ccccc1 + [H]", "bond_dissociation_enthalpy_kj_per_mol": 348.4}
{"substituent": "acetyl", "molecule": "CC(=O)CC(=O)CNC(C)=O", "product": "CC(=O)[CH]C(=O)CNC(C)=O + [H]", "bond_dissociation_enthalpy_kj_per_mol": 383.9}
{"substituent": "H", "molecule": "CC(=O)CNC(C)=O", "product": "[CH2]C(=O)CNC(C)=O + [H]", "bond_dissociation_enthalpy_kj_per_mol": 403.0}
{"substituent": "ethyl", "molecule": "CCCC(=O)CNC(C)=O", "product": "CC[CH]C(=O)CNC(C)=O + [H]", "bond_dissociation_enthalpy_kj_per_mol": 383.5}
{"substituent": "chloro", "molecule": "CC(=O)NCC(=O)CCl", "product": "CC(=O)NCC(=O)[CH]Cl + [H]", "bond_dissociation_enthalpy_kj_per_mol": 372.4}
{"substituent": "isopropyl", "molecule": "CC(=O)NCC(=O)CC(C)C", "product": "CC(=O)NCC(=O)[CH]C(C)C + [H]", "bond_dissociation_enthalpy_kj_per_mol": 384.4}
{"substituent": "ethynyl", "molecule": "C#CCC(=O)CNC(C)=O", "product": "C#C[CH]C(=O)CNC(C)=O + [H]", "bond_dissociation_enthalpy_kj_per_mol": 349.9}
{"substituent": "acetoxy", "molecule": "CC(=O)NCC(=O)COC(C)=O", "product": "CC(=O)NCC(=O)[CH]OC(C)=O + [H]", "bond_dissociation_enthalpy_kj_per_mol": 385.2}

{"substituent": "methyl", "molecule": "CC(CN)CC(N)=O", "product": "C[C](CN)CC(N)=O + [H]", "bond_dissociation_enthalpy_kj_per_mol": 401.1}
{"substituent": "amino", "molecule": "NCC(N)CC(N)=O", "product": "NC[C](N)CC(N)=O + [H]", "bond_dissociation_enthalpy_kj_per_mol": 379.2}
{"substituent": "ethyl", "molecule": "CCC(CN)CC(N)=O", "product": "CC[C](CN)CC(N)=O + [H]", "bond_dissociation_enthalpy_kj_per_mol": 402.1}
{"substituent": "vinyl", "molecule": "C=CC(CN)CC(N)=O", "product": "C=C[C](CN)CC(N)=O + [H]", "bond_dissociation_enthalpy_kj_per_mol": 345.2}
{"substituent": "hydroxymethyl", "molecule": "NCC(CO)CC(N)=O", "product": "NC[C](CO)CC(N)=O + [H]", "bond_dissociation_enthalpy_kj_per_mol": 405.2}
{"substituent": "H", "molecule": "NCCCC(N)=O", "product": "NC[CH]CC(N)=O + [H]", "bond_dissociation_enthalpy_kj_per_mol": 411.3}

{"substituent": "mercapto", "molecule": "NCc1cccc(S)n1", "product": "NCc1c[c]cc(S)n1 + [H]", "bond_dissociation_enthalpy_kj_per_mol": 466.2}
{"substituent": "carboxy", "molecule": "NCc1cccc(C(=O)O)n1", "product": "NCc1c[c]cc(C(=O)O)n1 + [H]", "bond_dissociation_enthalpy_kj_per_mol": 470.3}
{"substituent": "isopropyl", "molecule": "CC(C)c1cccc(CN)n1", "product": "CC(C)c1c[c]cc(CN)n1 + [H]", "bond_dissociation_enthalpy_kj_per_mol": 466.9}
{"substituent": "ethynyl", "molecule": "C#Cc1cccc(CN)n1", "product": "C#Cc1c[c]cc(CN)n1 + [H]", "bond_dissociation_enthalpy_kj_per_mol": 469.2}
{"substituent": "methoxy", "molecule": "COc1cccc(CN)n1", "product": "COc1c[c]cc(CN)n1 + [H]", "bond_dissociation_enthalpy_kj_per_mol": 469.3}
{"substituent": "methylsulfonyl", "molecule": "CS(=O)(=O)c1cccc(CN)n1", "product": "CS(=O)(=O)c1c[c]cc(CN)n1 + [H]", "bond_dissociation_enthalpy_kj_per_mol": 469.3}
{"substituent": "bromo", "molecule": "NCc1cccc(Br)n1", "product": "NCc1c[c]cc(Br)n1 + [H]", "bond_dissociation_enthalpy_kj_per_mol": 468.7}
{"substituent": "fluoro", "molecule": "NCc1cccc(F)n1", "product": "NCc1c[c]cc(F)n1 + [H]", "bond_dissociation_enthalpy_kj_per_mol": 468.9}
{"substituent": "H", "molecule": "2-aminomethylpyridine (NCc1ccccn1)", "product": "NCc1c[c]ccn1 + [H]", "bond_dissociation_enthalpy_kj_per_mol": 466.5}
{"substituent": "chloro", "molecule": "NCc1cccc(Cl)n1", "product": "NCc1c[c]cc(Cl)n1 + [H]", "bond_dissociation_enthalpy_kj_per_mol": 469.3}
{"substituent": "phenyl", "molecule": "NCc1cccc(-c2ccccc2)n1", "product": "NCc1c[c]cc(-c2ccccc2)n1 + [H]", "bond_dissociation_enthalpy_kj_per_mol": 467.8}
{"substituent": "dimethylamino", "molecule": "CN(C)c1cccc(CN)n1", "product": "CN(C)c1c[c]cc(CN)n1 + [H]", "bond_dissociation_enthalpy_kj_per_mol": 466.8}